# Bond dissociation enthalpies (computed, gas phase, 298.15 K, machine-learned potential, ±0.02 eV)

## ClCCCCl

{"bond": "C-Cl", "radicals_formed": "chlorine atom ([Cl]) + [CH2]CCCl", "bond_dissociation_enthalpy_ev": 3.706}
{"bond": "C-C", "radicals_formed": "[CH2]Cl + [CH2]CCl", "bond_dissociation_enthalpy_ev": 3.850}
{"bond": "C-H", "radicals_formed": "Cl[CH]CCCl + hydrogen atom ([H])", "bond_dissociation_enthalpy_ev": 4.260}
{"bond": "C-H", "radicals_formed": "ClC[CH]CCl + hydrogen atom ([H])", "bond_dissociation_enthalpy_ev": 4.300}

## ClCCc1cccs1

{"bond": "C-C", "radicals_formed": "[CH2]Cl + [CH2]c1cccs1", "bond_dissociation_enthalpy_ev": 3.203}
{"bond": "C-Cl", "radicals_formed": "chlorine atom ([Cl]) + [CH2]Cc1cccs1", "bond_dissociation_enthalpy_ev": 3.687}
{"bond": "C-H", "radicals_formed": "ClC[CH]c1cccs1 + hydrogen atom ([H])", "bond_dissociation_enthalpy_ev": 3.694}
{"bond": "C-H", "radicals_formed": "Cl[CH]Cc1cccs1 + hydrogen atom ([H])", "bond_dissociation_enthalpy_ev": 4.247}
{"bond": "C-C", "radicals_formed": "[CH2]CCl + [c]1cccs1", "bond_dissociation_enthalpy_ev": 4.660}
{"bond": "C-H", "radicals_formed": "ClCCc1[c]ccs1 + hydrogen atom ([H])", "bond_dissociation_enthalpy_ev": 5.005}
{"bond": "C-H", "radicals_formed": "ClCCc1c[c]cs1 + hydrogen atom ([H])", "bond_dissociation_enthalpy_ev": 5.007}
{"bond": "C-H", "radicals_formed": "ClCCc1cc[c]s1 + hydrogen atom ([H])", "bond_dissociation_enthalpy_ev": 5.105}

## Clc1ccc(C(Cl)Cc2ccco2)cc1

{"bond": "C-C", "radicals_formed": "Cl[CH]c1ccc(Cl)cc1 + [CH2]c1ccco1", "bond_dissociation_enthalpy_ev": 2.704}
{"bond": "C-Cl", "radicals_formed": "Clc1ccc([CH]Cc2ccco2)cc1 + chlorine atom ([Cl])", "bond_dissociation_enthalpy_ev": 3.190}
{"bond": "C-H", "radicals_formed": "Clc1ccc(C(Cl)[CH]c2ccco2)cc1 + hydrogen atom ([H])", "bond_dissociation_enthalpy_ev": 3.732}
{"bond": "C-H", "radicals_formed": "Cl[C](Cc1ccco1)c1ccc(Cl)cc1 + hydrogen atom ([H])", "bond_dissociation_enthalpy_ev": 3.795}
{"bond": "C-Cl", "radicals_formed": "chlorine atom ([Cl]) + ClC(Cc1ccco1)c1cc[c]cc1", "bond_dissociation_enthalpy_ev": 4.211}
{"bond": "C-C", "radicals_formed": "Clc1cc[c]cc1 + Cl[CH]Cc1ccco1", "bond_dissociation_enthalpy_ev": 4.444}
{"bond": "C-C", "radicals_formed": "[CH2]C(Cl)c1ccc(Cl)cc1 + [c]1ccco1", "bond_dissociation_enthalpy_ev": 4.900}
{"bond": "C-H", "radicals_formed": "Clc1c[c]c(C(Cl)Cc2ccco2)cc1 + hydrogen atom ([H])", "bond_dissociation_enthalpy_ev": 4.917}
{"bond": "C-H", "radicals_formed": "Clc1[c]cc(C(Cl)Cc2ccco2)cc1 + hydrogen atom ([H])", "bond_dissociation_enthalpy_ev": 4.964}
{"bond": "C-H", "radicals_formed": "Clc1ccc(C(Cl)Cc2cc[c]o2)cc1 + hydrogen atom ([H])", "bond_dissociation_enthalpy_ev": 5.201}
{"bond": "C-H", "radicals_formed": "Clc1ccc(C(Cl)Cc2c[c]co2)cc1 + hydrogen atom ([H])", "bond_dissociation_enthalpy_ev": 5.204}
{"bond": "C-H", "radicals_formed": "Clc1ccc(C(Cl)Cc2[c]cco2)cc1 + hydrogen atom ([H])", "bond_dissociation_enthalpy_ev": 5.215}

## Clc1ccc(CC(Cl)C2CC2)cc1

{"bond": "C-C", "radicals_formed": "[CH2]c1ccc(Cl)cc1 + Cl[CH]C1CC1", "bond_dissociation_enthalpy_ev": 3.228}
{"bond": "C-Cl", "radicals_formed": "Clc1ccc(C[CH]C2CC2)cc1 + chlorine atom ([Cl])", "bond_dissociation_enthalpy_ev": 3.646}
{"bond": "C-H", "radicals_formed": "Clc1ccc([CH]C(Cl)C2CC2)cc1 + hydrogen atom ([H])", "bond_dissociation_enthalpy_ev": 3.905}
{"bond": "C-H", "radicals_formed": "Cl[C](Cc1ccc(Cl)cc1)C1CC1 + hydrogen atom ([H])", "bond_dissociation_enthalpy_ev": 4.116}
{"bond": "C-Cl", "radicals_formed": "chlorine atom ([Cl]) + ClC(Cc1cc[c]cc1)C1CC1", "bond_dissociation_enthalpy_ev": 4.210}
{"bond": "C-C", "radicals_formed": "Cl[CH]Cc1ccc(Cl)cc1 + [CH]1CC1", "bond_dissociation_enthalpy_ev": 4.279}
{"bond": "C-C", "radicals_formed": "Clc1cc[c]cc1 + [CH2]C(Cl)C1CC1", "bond_dissociation_enthalpy_ev": 4.508}
{"bond": "C-H", "radicals_formed": "Clc1ccc(CC(Cl)[C]2CC2)cc1 + hydrogen atom ([H])", "bond_dissociation_enthalpy_ev": 4.597}
{"bond": "C-H", "radicals_formed": "Clc1ccc(CC(Cl)C2[CH]C2)cc1 + hydrogen atom ([H])", "bond_dissociation_enthalpy_ev": 4.736}
{"bond": "C-H", "radicals_formed": "Clc1c[c]c(CC(Cl)C2CC2)cc1 + hydrogen atom ([H])", "bond_dissociation_enthalpy_ev": 4.895}
{"bond": "C-H", "radicals_formed": "Clc1[c]cc(CC(Cl)C2CC2)cc1 + hydrogen atom ([H])", "bond_dissociation_enthalpy_ev": 4.960}

## FC(Cl)COc1ccccc1

{"bond": "C-O", "radicals_formed": "[CH2]C(F)Cl + phenoxy radical ([O]c1ccccc1)", "bond_dissociation_enthalpy_ev": 2.843}
{"bond": "C-Cl", "radicals_formed": "F[CH]COc1ccccc1 + chlorine atom ([Cl])", "bond_dissociation_enthalpy_ev": 3.708}
{"bond": "C-C", "radicals_formed": "F[CH]Cl + [CH2]Oc1ccccc1", "bond_dissociation_enthalpy_ev": 3.820}
{"bond": "C-H", "radicals_formed": "FC(Cl)[CH]Oc1ccccc1 + hydrogen atom ([H])", "bond_dissociation_enthalpy_ev": 4.178}
{"bond": "C-H", "radicals_formed": "F[C](Cl)COc1ccccc1 + hydrogen atom ([H])", "bond_dissociation_enthalpy_ev": 4.306}
{"bond": "C-O", "radicals_formed": "[O]CC(F)Cl + phenyl radical ([c]1ccccc1)", "bond_dissociation_enthalpy_ev": 4.404}
{"bond": "C-F", "radicals_formed": "fluorine atom ([F]) + Cl[CH]COc1ccccc1", "bond_dissociation_enthalpy_ev": 4.843}
{"bond": "C-H", "radicals_formed": "FC(Cl)COc1[c]cccc1 + hydrogen atom ([H])", "bond_dissociation_enthalpy_ev": 4.880}
{"bond": "C-H", "radicals_formed": "FC(Cl)COc1c[c]ccc1 + hydrogen atom ([H])", "bond_dissociation_enthalpy_ev": 4.884}
{"bond": "C-H", "radicals_formed": "FC(Cl)COc1cc[c]cc1 + hydrogen atom ([H])", "bond_dissociation_enthalpy_ev": 4.934}

## FC(F)(F)C(Cl)CBr

{"bond": "C-Br", "radicals_formed": "[CH2]C(Cl)C(F)(F)F + bromine atom ([Br])", "bond_dissociation_enthalpy_ev": 2.950}
{"bond": "C-Cl", "radicals_formed": "FC(F)(F)[CH]CBr + chlorine atom ([Cl])", "bond_dissociation_enthalpy_ev": 3.433}
{"bond": "C-C", "radicals_formed": "FC(F)(F)[CH]Cl + [CH2]Br", "bond_dissociation_enthalpy_ev": 3.754}
{"bond": "C-C", "radicals_formed": "F[C](F)F + Cl[CH]CBr", "bond_dissociation_enthalpy_ev": 3.889}
{"bond": "C-H", "radicals_formed": "FC(F)(F)[C](Cl)CBr + hydrogen atom ([H])", "bond_dissociation_enthalpy_ev": 4.127}
{"bond": "C-H", "radicals_formed": "FC(F)(F)C(Cl)[CH]Br + hydrogen atom ([H])", "bond_dissociation_enthalpy_ev": 4.256}
{"bond": "C-F", "radicals_formed": "fluorine atom ([F]) + F[C](F)C(Cl)CBr", "bond_dissociation_enthalpy_ev": 5.359}